Electron affinities of radicals, calculated (gas phase, 298.15 K, machine-learned potential, ±0.6 kcal/mol)

radical: anion, electron affinity (kcal/mol)
CC(C)c1cccc([N]CC(F)(F)F)c1: CC(C)c1cccc([N-]CC(F)(F)F)c1, 48.6